Conformers (calculated, gas phase, atoms numbered as in the SMILES, hydrogens last, machine-learned potential, ±0.004 eV):

C#Cc1cc(C(F)(F)C#N)ccc1OB(O)O

| conformer | shape | relative energy (eV) |
| --- | --- | --- |
| 1 | C4-C5-C6-F7 150°; C12-C13-O14-B15 -114°; C13-O14-B15-O16 -170°; O14-B15-O16-H22 4°; O14-B15-O17-H23 -179° | 0.000 |
| 2 | C4-C5-C6-F7 -29°; C12-C13-O14-B15 -75°; C13-O14-B15-O16 3°; O14-B15-O16-H22 -178°; O14-B15-O17-H23 2° | 0.023 |
| 3 | C4-C5-C6-F7 152°; C12-C13-O14-B15 -74°; C13-O14-B15-O16 -178°; O14-B15-O16-H22 2°; O14-B15-O17-H23 -179° | 0.025 |
| 4 | C4-C5-C6-F7 -31°; C12-C13-O14-B15 -114°; C13-O14-B15-O16 11°; O14-B15-O16-H22 -4°; O14-B15-O17-H23 3° | 0.092 |
| 5 | C4-C5-C6-F7 156°; C12-C13-O14-B15 116°; C13-O14-B15-O16 -12°; O14-B15-O16-H22 177°; O14-B15-O17-H23 176° | 0.169 |

C#Cc1cc(C(F)(F)S)[nH]c1N

| conformer | shape | relative energy (eV) |
| --- | --- | --- |
| 1 | C4-C5-C6-F7 108°; C5-C6-S9-H15 51°; N10-C11-N12-H17 59° | 0.000 |
| 2 | C4-C5-C6-F7 -126°; C5-C6-S9-H15 171°; N10-C11-N12-H17 -178° | 0.000 |
| 3 | C4-C5-C6-F7 94°; C5-C6-S9-H15 -53°; N10-C11-N12-H17 -178° | 0.005 |

C#Cc1cc([C@H](F)Nc2nsc([P@](C)CC(C)=O)n2)n[nH]1

| conformer | shape | relative energy (eV) |
| --- | --- | --- |
| 1 | C4-C5-C6-F7 -75°; C5-C6-N8-C9 -171°; C6-N8-C9-N10 -161°; S11-C12-P13-C14 -14°; C12-P13-C15-C16 56° | 0.000 |
| 2 | C4-C5-C6-F7 -76°; C5-C6-N8-C9 -173°; C6-N8-C9-N10 -157°; S11-C12-P13-C14 -159°; C12-P13-C15-C16 49° | 0.008 |
| 3 | C4-C5-C6-F7 -67°; C5-C6-N8-C9 -162°; C6-N8-C9-N10 -180°; S11-C12-P13-C14 -30°; C12-P13-C15-C16 -66° | 0.047 |
| 4 | C4-C5-C6-F7 -73°; C5-C6-N8-C9 -172°; C6-N8-C9-N10 -164°; S11-C12-P13-C14 -134°; C12-P13-C15-C16 175° | 0.077 |
| 5 | C4-C5-C6-F7 -81°; C5-C6-N8-C9 -73°; C6-N8-C9-N10 159°; S11-C12-P13-C14 -13°; C12-P13-C15-C16 57° | 0.085 |

C#Cc1cc(C(N)=O)c(O)nn1

| conformer | shape | relative energy (eV) |
| --- | --- | --- |
| 1 | C4-C5-C6-N7 -180°; C5-C6-N7-H15 -180°; C5-C9-O10-H17 180° | 0.000 |
| 2 | C4-C5-C6-N7 -6°; C5-C6-N7-H15 -176°; C5-C9-O10-H17 2°; hydrogen bond O10-H···O8 1.70 Å | 0.076 |
| 3 | C4-C5-C6-N7 -51°; C5-C6-N7-H15 -19°; C5-C9-O10-H17 -180° | 0.254 |
| 4 | C4-C5-C6-N7 151°; C5-C6-N7-H15 -172°; C5-C9-O10-H17 -6° | 0.346 |

C#Cc1cc([C@H](N)C(F)(F)F)c([C@H](SC)C(=O)c2nnon2)[nH]1

| conformer | shape | relative energy (eV) |
| --- | --- | --- |
| 1 | C4-C5-C6-N7 -137°; C5-C6-N7-H27 167°; C5-C6-C8-F9 59°; C5-C12-C13-S14 -95°; C12-C13-S14-C15 134°; hydrogen bond N23-H···O17 2.13 Å | 0.000 |
| 2 | C4-C5-C6-N7 123°; C5-C6-N7-H27 -59°; C5-C6-C8-F9 62°; C5-C12-C13-S14 -158°; C12-C13-S14-C15 77° | 0.007 |
| 3 | C4-C5-C6-N7 -135°; C5-C6-N7-H27 174°; C5-C6-C8-F9 -62°; C5-C12-C13-S14 -137°; C12-C13-S14-C15 74° | 0.035 |
| 4 | C4-C5-C6-N7 60°; C5-C6-N7-H27 -52°; C5-C6-C8-F9 70°; C5-C12-C13-S14 -73°; C12-C13-S14-C15 -47°; hydrogen bond N23-H···O17 2.05 Å | 0.044 |
| 5 | C4-C5-C6-N7 -123°; C5-C6-N7-H27 81°; C5-C6-C8-F9 71°; C5-C12-C13-S14 -83°; C12-C13-S14-C15 -50°; hydrogen bond N23-H···O17 2.05 Å | 0.049 |

C#Cc1cc([C@H](N)C(F)(F)F)c([C@@H](SC)C(=O)c2nnon2)[nH]1

| conformer | shape | relative energy (eV) |
| --- | --- | --- |
| 1 | C4-C5-C6-N7 -175°; C5-C6-N7-H27 170°; C5-C6-C8-F9 62°; C5-C12-C13-S14 78°; C12-C13-S14-C15 47°; hydrogen bond N23-H···O17 2.02 Å | 0.000 |
| 2 | C4-C5-C6-N7 119°; C5-C6-N7-H27 -53°; C5-C6-C8-F9 63°; C5-C12-C13-S14 100°; C12-C13-S14-C15 -128°; hydrogen bond N23-H···O17 2.20 Å | 0.102 |
| 3 | C4-C5-C6-N7 93°; C5-C6-N7-H27 -65°; C5-C6-C8-F9 -176°; C5-C12-C13-S14 -67°; C12-C13-S14-C15 -53° | 0.126 |
| 4 | C4-C5-C6-N7 -131°; C5-C6-N7-H27 -174°; C5-C6-C8-F9 -60°; C5-C12-C13-S14 -174°; C12-C13-S14-C15 -153° | 0.158 |
| 5 | C4-C5-C6-N7 88°; C5-C6-N7-H27 -64°; C5-C6-C8-F9 -55°; C5-C12-C13-S14 -73°; C12-C13-S14-C15 -174° | 0.177 |